## Geometry (calculated, gas phase, Å, at the energy minimum)

### CC(=O)N[C@@H]1CCNCC[C@@H]2CCCC[C@H]21, C13H24N2O

40
CC(=O)N[C@@H]1CCNCC[C@@H]2CCCC[C@H]21 C13H24N2O
C 0.8240 1.5437 -3.8031
C 1.0454 0.4227 -2.8152
O 2.0950 -0.2052 -2.7821
N -0.0006 0.1550 -2.0003
C 0.0983 -0.8659 -0.9729
C -1.2627 -1.5420 -0.7108
C -2.5103 -0.8029 -1.1901
N -2.5110 0.6338 -0.9119
C -2.4159 1.0211 0.4968
C -1.0075 1.3926 0.9673
C -0.0789 0.2529 1.4076
C 0.8204 0.7428 2.5499
C 1.6847 -0.3673 3.1309
C 2.5260 -1.0214 2.0455
C 1.6509 -1.4931 0.8926
C 0.8048 -0.3583 0.3069
H -0.0985 2.0913 -3.6202
H 0.7941 1.1208 -4.8056
H 1.6702 2.2242 -3.7547
H -0.8036 0.7680 -1.9605
H 0.7740 -1.6089 -1.3950
H -1.2817 -2.5165 -1.2007
H -1.3514 -1.7474 0.3558
H -2.5915 -0.9085 -2.2727
H -3.3824 -1.3027 -0.7478
H -3.3591 1.0211 -1.2994
H -2.8313 0.2449 1.1544
H -3.0433 1.9043 0.6217
H -1.1437 2.0456 1.8338
H -0.5274 2.0026 0.1976
H -0.7054 -0.5424 1.8318
H 1.4601 1.5491 2.1742
H 0.1945 1.1765 3.3331
H 2.3202 0.0275 3.9251
H 1.0364 -1.1213 3.5884
H 3.0982 -1.8561 2.4533
H 3.2494 -0.2955 1.6632
H 0.9885 -2.2951 1.2406
H 2.2726 -1.9119 0.0997
H 1.4987 0.4220 -0.0270

Rotational constants (GHz): 0.635, 0.441, 0.329

### CC(=O)N[C@@H]1CCNCC[C@H]2CCCC[C@@H]21, C13H24N2O

40
CC(=O)N[C@@H]1CCNCC[C@H]2CCCC[C@@H]21 C13H24N2O
C -0.8949 -4.0578 -2.3081
C -1.2280 -2.9844 -1.2996
O -2.2086 -3.0618 -0.5764
N -0.3565 -1.9466 -1.2348
C -0.5783 -0.8336 -0.3219
C -1.6391 0.1323 -0.8779
C -2.5905 0.7547 0.1522
N -2.0779 1.9462 0.8271
C -1.5239 1.7408 2.1601
C -0.3385 0.7752 2.1593
C 0.6193 1.0097 0.9836
C 1.9890 1.4925 1.4565
C 2.8880 1.8572 0.2832
C 3.0167 0.6828 -0.6774
C 1.6486 0.1761 -1.1274
C 0.7752 -0.2151 0.0692
H -0.0809 -3.7798 -2.9746
H -0.6190 -4.9628 -1.7705
H -1.7853 -4.2751 -2.8919
H 0.3749 -1.8934 -1.9176
H -1.0162 -1.3016 0.5590
H -1.1835 0.9302 -1.4686
H -2.2608 -0.4585 -1.5515
H -2.9001 -0.0207 0.8657
H -3.4889 1.0536 -0.3882
H -2.8100 2.6372 0.8872
H -1.1941 2.7186 2.5172
H -2.2740 1.3681 2.8715
H -0.7117 -0.2483 2.1596
H 0.1912 0.8924 3.1072
H 0.1872 1.8061 0.3698
H 1.8584 2.3540 2.1159
H 2.4622 0.7054 2.0540
H 3.8725 2.1686 0.6357
H 2.4536 2.7100 -0.2465
H 3.6139 0.9632 -1.5465
H 3.5475 -0.1329 -0.1770
H 1.8073 -0.6674 -1.8033
H 1.1426 0.9562 -1.7050
H 1.3126 -0.9912 0.6305

Rotational constants (GHz): 0.673, 0.398, 0.283

### C#CCOC(=O)OCC(=O)OC, C7H8O5

20
C#CCOC(=O)OCC(=O)OC C7H8O5
C -3.2239 3.2324 1.5355
C -2.3508 3.0722 0.7226
C -1.2984 2.8942 -0.2733
O -1.3760 1.6090 -0.9051
C -0.8359 0.6210 -0.1924
O -0.2836 0.7239 0.8678
O -1.0322 -0.5173 -0.8659
C -0.3936 -1.6358 -0.2813
C 1.1026 -1.5812 -0.5041
O 1.6812 -0.7263 -1.1141
O 1.6806 -2.6414 0.0701
C 3.1057 -2.6926 -0.0824
H -3.9927 3.3676 2.2550
H -1.4179 3.6069 -1.0834
H -0.3195 3.0162 0.1841
H -0.5950 -1.6951 0.7859
H -0.7998 -2.5115 -0.7792
H 3.3676 -2.7542 -1.1350
H 3.4228 -3.5833 0.4462
H 3.5588 -1.8046 0.3492

Rotational constants (GHz): 2.883, 0.393, 0.391

### O=C(Cc1ncccc1OC(F)(F)F)[C@@]1(F)CO[C@@H]2CC[C@@H]21, C14H13F4NO3

35
O=C(Cc1ncccc1OC(F)(F)F)[C@@]1(F)CO[C@@H]2CC[C@@H]21 C14H13F4NO3
O -1.1841 0.4592 -1.0673
C -0.9086 -0.3840 -0.2464
C -1.1275 -0.1985 1.2411
C -1.4716 1.2165 1.5809
N -2.6952 1.4770 2.0347
C -3.0047 2.7448 2.3240
C -2.1159 3.7981 2.1811
C -0.8315 3.5387 1.7161
C -0.5257 2.2275 1.4103
O 0.7193 1.7900 0.9697
C 1.4723 2.6004 0.1981
F 2.0436 3.5812 0.9026
F 2.4346 1.8616 -0.3258
F 0.7814 3.1658 -0.7817
C -0.2781 -1.6906 -0.6965
F -0.2206 -2.5623 0.3882
C -1.0184 -2.3801 -1.8333
O -0.0715 -3.2539 -2.4229
C 1.2041 -2.6369 -2.3304
C 2.2199 -3.3633 -1.4248
C 2.3152 -2.0944 -0.5393
C 1.1158 -1.4879 -1.3023
H -0.2283 -0.5332 1.7599
H -1.9401 -0.8518 1.5590
H -4.0096 2.9165 2.6841
H -2.4153 4.8049 2.4306
H -0.1078 4.3300 1.5996
H -1.3638 -1.6202 -2.5393
H -1.8599 -2.9681 -1.4740
H 1.5679 -2.3649 -3.3207
H 3.1401 -3.6924 -1.8999
H 1.7470 -4.2010 -0.9186
H 2.1825 -2.2378 0.5288
H 3.2216 -1.5202 -0.7132
H 1.2128 -0.4707 -1.6724

Rotational constants (GHz): 0.486, 0.199, 0.159

### O=C(Cc1ncccc1OC(F)(F)F)[C@@]1(F)CO[C@@H]2CC[C@H]21, C14H13F4NO3

35
O=C(Cc1ncccc1OC(F)(F)F)[C@@]1(F)CO[C@@H]2CC[C@H]21 C14H13F4NO3
O 1.6175 0.3285 0.0665
C 0.9912 -0.6955 -0.0793
C 0.2165 -1.0237 -1.3401
C 0.2108 0.1212 -2.3014
N 0.9799 0.0195 -3.3868
C 1.0182 1.0498 -4.2354
C 0.3122 2.2294 -4.0458
C -0.4854 2.3492 -2.9160
C -0.5334 1.2716 -2.0540
O -1.2672 1.3424 -0.8638
C -2.6025 1.1881 -0.9795
F -3.1177 1.2391 0.2343
F -2.9307 0.0193 -1.5316
F -3.1690 2.1406 -1.7193
C 0.8899 -1.7012 1.0511
F 0.4951 -2.9240 0.5200
C 2.2193 -1.8778 1.8829
O 1.9897 -1.4630 3.2458
C 0.9339 -0.5388 3.0594
C -0.2596 -0.0874 3.9216
C -1.0521 -0.1328 2.5597
C -0.0310 -1.2341 2.1606
H 0.6875 -1.8834 -1.8159
H -0.7902 -1.3314 -1.0556
H 1.6505 0.9223 -5.1036
H 0.3905 3.0362 -4.7587
H -1.0483 3.2452 -2.7032
H 2.9982 -1.2553 1.4422
H 2.5152 -2.9231 1.8822
H 1.3237 0.3555 2.5604
H -0.6104 -0.8716 4.5893
H -0.1826 0.8609 4.4443
H -2.0985 -0.4165 2.5951
H -0.9282 0.7894 1.9968
H -0.3329 -2.1488 2.6777

Rotational constants (GHz): 0.441, 0.211, 0.167

### O=C(Cc1ncccc1OC(F)(F)F)[C@@]1(F)CO[C@H]2CC[C@H]21, C14H13F4NO3

35
O=C(Cc1ncccc1OC(F)(F)F)[C@@]1(F)CO[C@H]2CC[C@H]21 C14H13F4NO3
O 0.8405 -0.7855 0.2101
C 0.2781 0.1722 -0.2683
C -0.8941 0.8655 0.3997
C -1.3647 0.1079 1.5998
N -2.4626 -0.6375 1.4580
C -2.8707 -1.3683 2.4980
C -2.2066 -1.4105 3.7159
C -1.0597 -0.6439 3.8715
C -0.6570 0.1265 2.7981
O 0.5195 0.8786 2.8620
C 0.4460 2.0383 3.5471
F -0.4875 2.8562 3.0569
F 0.1631 1.8560 4.8376
F 1.6183 2.6334 3.4554
C 0.6903 0.7102 -1.6250
F 0.2490 2.0291 -1.7302
C 2.1842 0.6685 -1.9052
O 2.2938 0.7682 -3.3133
C 1.2237 0.0345 -3.8769
C 1.3804 -1.5022 -3.8538
C 0.2691 -1.6063 -2.7807
C 0.1029 -0.0661 -2.7990
H -0.5891 1.8837 0.6420
H -1.7099 0.9408 -0.3190
H -3.7677 -1.9522 2.3417
H -2.5723 -2.0326 4.5187
H -0.4894 -0.6438 4.7880
H 2.5892 -0.2726 -1.5239
H 2.7104 1.5067 -1.4562
H 0.9835 0.4836 -4.8357
H 1.1443 -1.9830 -4.8001
H 2.3696 -1.8225 -3.5326
H -0.6245 -2.1299 -3.1092
H 0.5840 -2.0185 -1.8254
H -0.8842 0.3157 -3.0461

Rotational constants (GHz): 0.506, 0.170, 0.141